# Calculated conformers (isolated molecules, atoms numbered as in the SMILES, hydrogens last, ±0.1 kcal/mol)

## CC(=O)OCOCCO

conformer: shape | ΔE (kcal/mol)
1: C1-C2-O4-C5 175°; C2-O4-C5-O6 -70°; O4-C5-O6-C7 -61°; C5-O6-C7-C8 139°; O6-C7-C8-O9 -60° | 0.00
2: C1-C2-O4-C5 179°; C2-O4-C5-O6 177°; O4-C5-O6-C7 69°; C5-O6-C7-C8 169°; O6-C7-C8-O9 -62° | 1.13
3: C1-C2-O4-C5 173°; C2-O4-C5-O6 -75°; O4-C5-O6-C7 -70°; C5-O6-C7-C8 84°; O6-C7-C8-O9 48°; hydrogen bond O9-H···O6 2.22 Å | 1.24
4: C1-C2-O4-C5 -180°; C2-O4-C5-O6 -179°; O4-C5-O6-C7 -71°; C5-O6-C7-C8 -180°; O6-C7-C8-O9 -63° | 1.36
5: C1-C2-O4-C5 179°; C2-O4-C5-O6 179°; O4-C5-O6-C7 74°; C5-O6-C7-C8 88°; O6-C7-C8-O9 59° | 2.63

## CC(=O)OCOCN

1: C1-C2-O4-C5 180°; C2-O4-C5-O6 -177°; O4-C5-O6-C7 -70°; C5-O6-C7-N8 92°; O6-C7-N8-H16 61° | 0.00
2: C1-C2-O4-C5 179°; C2-O4-C5-O6 -177°; O4-C5-O6-C7 -72°; C5-O6-C7-N8 -174°; O6-C7-N8-H16 58° | 0.04
3: C1-C2-O4-C5 -173°; C2-O4-C5-O6 92°; O4-C5-O6-C7 -84°; C5-O6-C7-N8 84°; O6-C7-N8-H16 -118° | 1.02
4: C1-C2-O4-C5 -179°; C2-O4-C5-O6 -177°; O4-C5-O6-C7 -72°; C5-O6-C7-N8 -64°; O6-C7-N8-H16 -86° | 1.66
5: C1-C2-O4-C5 -180°; C2-O4-C5-O6 179°; O4-C5-O6-C7 180°; C5-O6-C7-N8 -180°; O6-C7-N8-H16 -60° | 3.26

## CC(=O)OCOCN(C)C

1: C1-C2-O4-C5 -179°; C2-O4-C5-O6 177°; O4-C5-O6-C7 73°; C5-O6-C7-N8 171°; O6-C7-N8-C9 66° | 0.00
2: C1-C2-O4-C5 179°; C2-O4-C5-O6 -178°; O4-C5-O6-C7 -73°; C5-O6-C7-N8 -176°; O6-C7-N8-C9 -66° | 0.01
3: C1-C2-O4-C5 179°; C2-O4-C5-O6 -177°; O4-C5-O6-C7 -74°; C5-O6-C7-N8 -68°; O6-C7-N8-C9 167° | 0.54
4: C1-C2-O4-C5 178°; C2-O4-C5-O6 174°; O4-C5-O6-C7 69°; C5-O6-C7-N8 64°; O6-C7-N8-C9 -168° | 0.59
5: C1-C2-O4-C5 169°; C2-O4-C5-O6 -69°; O4-C5-O6-C7 -52°; C5-O6-C7-N8 92°; O6-C7-N8-C9 63° | 1.01

## CC(=O)OCOCS

1: C1-C2-O4-C5 179°; C2-O4-C5-O6 100°; O4-C5-O6-C7 -76°; C5-O6-C7-S8 -66°; O6-C7-S8-H16 89° | 0.00
2: C1-C2-O4-C5 180°; C2-O4-C5-O6 177°; O4-C5-O6-C7 68°; C5-O6-C7-S8 68°; O6-C7-S8-H16 68° | 1.68
3: C1-C2-O4-C5 -178°; C2-O4-C5-O6 96°; O4-C5-O6-C7 -89°; C5-O6-C7-S8 96°; O6-C7-S8-H16 -93° | 1.84
4: C1-C2-O4-C5 -172°; C2-O4-C5-O6 78°; O4-C5-O6-C7 61°; C5-O6-C7-S8 -94°; O6-C7-S8-H16 -74° | 2.31
5: C1-C2-O4-C5 180°; C2-O4-C5-O6 98°; O4-C5-O6-C7 -78°; C5-O6-C7-S8 -166°; O6-C7-S8-H16 -74° | 3.06

## CC(=O)OCOCc1ccc([N+](=O)[O-])cc1

1: C1-C2-O4-C5 -174°; C2-O4-C5-O6 100°; O4-C5-O6-C7 -73°; C5-O6-C7-C8 87°; O6-C7-C8-C9 37° | 0.00
2: C1-C2-O4-C5 -173°; C2-O4-C5-O6 78°; O4-C5-O6-C7 57°; C5-O6-C7-C8 -90°; O6-C7-C8-C9 146° | 0.66
3: C1-C2-O4-C5 176°; C2-O4-C5-O6 -85°; O4-C5-O6-C7 -68°; C5-O6-C7-C8 -70°; O6-C7-C8-C9 -46° | 1.85
4: C1-C2-O4-C5 179°; C2-O4-C5-O6 175°; O4-C5-O6-C7 -69°; C5-O6-C7-C8 -67°; O6-C7-C8-C9 127° | 2.57
5: C1-C2-O4-C5 179°; C2-O4-C5-O6 -179°; O4-C5-O6-C7 -70°; C5-O6-C7-C8 -172°; O6-C7-C8-C9 -7° | 2.59

## CC(C)(C)COCC(=O)O

1: C1-C2-C5-O6 180°; C2-C5-O6-C7 179°; C5-O6-C7-C8 -76°; O6-C7-C8-O9 1°; C7-C8-O10-H24 179° | 0.00
2: C1-C2-C5-O6 61°; C2-C5-O6-C7 -180°; C5-O6-C7-C8 -180°; O6-C7-C8-O9 180°; C7-C8-O10-H24 0°; hydrogen bond O10-H···O6 1.91 Å | 0.08
3: C1-C2-C5-O6 61°; C2-C5-O6-C7 173°; C5-O6-C7-C8 -85°; O6-C7-C8-O9 167°; C7-C8-O10-H24 1°; hydrogen bond O10-H···O6 1.99 Å | 0.25
4: C1-C2-C5-O6 179°; C2-C5-O6-C7 179°; C5-O6-C7-C8 -76°; O6-C7-C8-O9 167°; C7-C8-O10-H24 -178° | 0.88